Bonds broken and formed, computed (gas phase, 298.15 K, bond dissociation enthalpies in kJ/mol, from a machine-learned potential, ±2 kJ/mol):

O=C(CO[N+](=O)[O-])NCBr + hydrogen bromide, Br → BrCBr + NC(=O)CO[N+](=O)[O-]: ΔH 17.7 kJ/mol
  broken: C-N in O=C(CO[N+](=O)[O-])NCBr 403.3, Br-H in hydrogen bromide, Br 364.7
  formed: C-Br in BrCBr 274.0, N-H in NC(=O)CO[N+](=O)[O-] 476.3

O=C(CS)NCBr + ammonia, N → NBr + CNC(=O)CS: ΔH 107.6 kJ/mol
  broken: Br-C in O=C(CS)NCBr 268.4, N-H in ammonia, N 448.6
  formed: Br-N in NBr 217.8, C-H in CNC(=O)CS 391.6